Computed positions (nm) and forces (kJ/mol/nm, ±9), distorted molecules. Atoms in the order of the SMILES, hydrogens last

O=C(CP(=O)(O)O)NCC(F)(F)F:

Energy above the relaxed shape: 123.6 kJ/mol

atom x y z Fx Fy Fz
O1 0.0199 0.1111 -0.1326 -1064 -5368 5384
C2 -0.0003 0.0072 -0.0305 1123 4109 -3659
C3 -0.1087 -0.0970 -0.0443 336 468 -344
P4 -0.2660 -0.0141 -0.0790 -182 372 -319
O5 -0.3190 0.0568 0.0370 50 -91 32
O6 -0.3608 -0.1290 -0.1331 42 -49 36
O7 -0.2355 0.0661 -0.2102 -295 -273 179
N8 0.0755 -0.0003 0.0811 -466 644 -1397
C9 0.1819 0.0930 0.1067 180 191 28
C10 0.3170 0.0263 0.0938 117 -18 -74
F11 0.4146 0.1134 0.1199 -94 -26 5
F12 0.3287 -0.0752 0.1807 -22 -26 25
F13 0.3370 -0.0232 -0.0280 -32 16 48
H14 -0.0837 -0.1610 -0.1289 -10 14 -29
H15 -0.1199 -0.1582 0.0449 89 45 74
H16 -0.4391 -0.1359 -0.0778 -2 1 11
H17 -0.1449 0.1027 -0.2051 411 159 42
H18 0.0563 -0.0724 0.1482 -84 -114 15
H19 0.1756 0.1729 0.0334 -61 -14 -58
H20 0.1745 0.1345 0.2070 -35 -39 0

C=C(C)C(=O)/C=C/[C@H](O)CC(C)=O:

Energy above the relaxed shape: 488.9 kJ/mol

atom x y z Fx Fy Fz
C1 -0.2340 -0.1598 0.1990 -3613 1237 89
C2 -0.2840 -0.0763 0.0963 4089 -3792 3875
C3 -0.4146 -0.0186 0.0968 -2631 -5835 -2911
C4 -0.1869 -0.0340 -0.0031 764 -2739 1683
O5 -0.2264 0.0469 -0.0746 -2649 5964 -5130
C6 -0.0542 -0.0804 -0.0289 5729 -4005 3037
C7 0.0433 -0.0454 -0.1202 -12366 4168 970
C8 0.1671 -0.0807 -0.1365 9778 -1542 2868
O9 0.2226 -0.1812 -0.0408 -1830 -1274 -4726
C10 0.2761 0.0467 -0.1272 -6258 1017 -3397
C11 0.2572 0.1088 0.0064 1201 229 1253
C12 0.2216 0.2573 0.0097 4026 -1805 -2247
O13 0.2783 0.0408 0.1090 -645 1437 -1686
H14 -0.1361 -0.1941 0.2111 1360 -271 -529
H15 -0.2972 -0.1948 0.2890 607 797 -1638
H16 -0.4680 -0.0705 0.1725 -645 430 1070
H17 -0.4123 0.0790 0.0949 -261 4882 218
H18 -0.4756 -0.0565 -0.0002 1417 1074 1678
H19 -0.0072 -0.1589 0.0527 -1289 1772 -1932
H20 -0.0089 0.0274 -0.1960 1480 -1046 927
H21 0.1771 -0.1217 -0.2282 865 -1297 -3000
H22 0.2356 -0.1293 0.0309 915 2142 3918
H23 0.2255 0.1184 -0.2307 1893 -1576 3194
H24 0.3698 0.0135 -0.1499 2325 -884 -461
H25 0.2976 0.3211 -0.0446 -303 -1028 445
H26 0.1398 0.2721 -0.0465 -3319 548 -1388
H27 0.2234 0.2857 0.1046 -639 1396 3821

NC[C@H]1C[C@H]1c1ccco1:

Energy above the relaxed shape: 803.9 kJ/mol

atom x y z Fx Fy Fz
N1 0.1619 0.2066 0.0250 -2612 -2449 7336
C2 0.0866 0.1611 -0.0759 -6542 -286 -1004
C3 -0.0797 0.1652 -0.0220 6892 5462 3518
C4 -0.1706 0.0965 -0.0870 -5956 -3686 -9666
C5 -0.1428 0.0289 0.0299 -762 3692 4634
C6 -0.0546 -0.0697 0.0472 4399 -10080 -1719
C7 -0.0355 -0.1951 -0.0362 -1348 6014 2800
C8 0.0655 -0.2628 0.0377 -7645 -14394 -23795
C9 0.0991 -0.2202 0.1337 5685 12417 20457
O10 0.0263 -0.0939 0.1562 253 1044 162
H11 0.1618 0.1165 0.1161 -770 3114 -2851
H12 0.2519 0.1933 0.0184 6064 -92 -1493
H13 0.0711 0.2337 -0.1487 254 1837 -1392
H14 0.0954 0.0747 -0.1371 707 -1581 324
H15 -0.1018 0.2739 0.0271 506 -2903 -890
H16 -0.1366 0.0363 -0.1861 -840 1495 1939
H17 -0.2762 0.1278 -0.0963 731 97 -219
H18 -0.2017 0.0523 0.1166 -538 -92 184
H19 -0.1019 -0.2022 -0.1202 474 -968 -417
H20 0.0832 -0.3682 -0.0116 568 1985 1342
H21 0.1754 -0.2254 0.2054 477 -626 750

O=C(O)CN[C@H](O)C(=O)O:

Energy above the relaxed shape: 631.0 kJ/mol

atom x y z Fx Fy Fz
O1 0.1701 0.1393 0.1973 -3782 984 -4026
C2 0.0834 0.1722 0.1052 6371 6296 7585
O3 0.0562 0.3140 0.0894 1395 -3325 1001
C4 0.0256 0.0941 0.0162 -1820 -4736 -6169
N5 0.0350 -0.0460 0.0545 3226 372 -11
C6 -0.0011 -0.1399 -0.0502 4559 -2543 -1331
O7 0.0717 -0.1456 -0.1925 20383 -2142 19449
C8 -0.1382 -0.1599 -0.0909 -2663 2934 7589
O9 -0.1946 -0.1568 -0.1895 -1396 -862 -4015
O10 -0.2247 -0.1462 0.0406 2244 69 -1577
H11 0.1275 0.3393 0.1521 -645 691 -336
H12 0.0644 0.1106 -0.0909 339 17 1377
H13 -0.0720 0.1219 -0.0049 -2254 551 206
H14 0.1497 -0.0452 0.0955 -4085 -979 -1531
H15 0.0285 -0.2381 -0.0080 -5 467 -227
H16 0.0141 -0.1373 -0.2369 -21110 3137 -16961
H17 -0.1639 -0.1032 0.1079 -757 -931 -1025